Geometry (computed, gas phase, Å, at the energy minimum)

Nc1ccc([C@H]2C(=O)NC(=O)[C@H]2CCl)cc1, C11H11ClN2O2

27
C11H11ClN2O2
N -1.59 -3.79 1.16
C -1.29 -2.50 0.72
C -0.59 -1.61 1.55
C -0.25 -0.35 1.09
C -0.58 0.07 -0.21
C -0.19 1.43 -0.74
C -0.52 2.50 0.30
O -1.60 2.91 0.61
N 0.68 2.91 0.87
C 1.80 2.36 0.27
O 2.94 2.51 0.66
C 1.33 1.62 -0.97
C 2.16 0.39 -1.24
Cl 1.77 -0.26 -2.86
C -1.27 -0.83 -1.02
C -1.62 -2.09 -0.57
H -1.66 -3.88 2.16
H -2.37 -4.22 0.70
H -0.32 -1.91 2.55
H 0.28 0.32 1.76
H -0.76 1.63 -1.64
H 0.73 3.55 1.64
H 1.47 2.32 -1.79
H 1.96 -0.41 -0.53
H 3.21 0.64 -1.23
H -1.54 -0.53 -2.03
H -2.16 -2.77 -1.22

Rotational constants (GHz): 0.624, 0.368, 0.288

Nc1ccc([C@H]2C(=O)NC(=O)[C@@H]2CCl)cc1, C11H11ClN2O2

27
C11H11ClN2O2
N -2.14 2.43 -3.18
C -1.52 1.54 -2.30
C -0.13 1.48 -2.23
C 0.49 0.64 -1.32
C -0.25 -0.17 -0.46
C 0.41 -1.04 0.57
C 1.62 -1.81 0.07
O 1.76 -2.37 -0.99
N 2.56 -1.80 1.09
C 2.23 -1.02 2.17
O 2.87 -0.90 3.18
C 0.93 -0.31 1.82
C -0.02 -0.22 2.99
Cl -0.58 -1.83 3.51
C -1.64 -0.10 -0.54
C -2.27 0.74 -1.44
H -1.59 2.67 -3.99
H -3.08 2.16 -3.44
H 0.47 2.09 -2.89
H 1.58 0.60 -1.29
H -0.30 -1.81 0.89
H 3.42 -2.32 1.04
H 1.20 0.71 1.54
H -0.90 0.36 2.73
H 0.48 0.23 3.84
H -2.24 -0.73 0.11
H -3.35 0.77 -1.49

Rotational constants (GHz): 0.830, 0.284, 0.243

O=C(NC1CCCCC1)N1C[C@H]2CCC[C@H]3CCC[C@]32C1, C18H30N2O

51
C18H30N2O
O 2.26 -0.53 0.05
C 1.07 -0.64 -0.25
N 0.44 -1.86 -0.30
C 1.24 -3.08 -0.29
C 1.96 -3.32 -1.61
C 2.76 -4.61 -1.58
C 1.87 -5.80 -1.23
C 1.15 -5.56 0.10
C 0.35 -4.26 0.07
N 0.27 0.43 -0.52
C -1.19 0.36 -0.57
C -1.57 1.84 -0.59
C -2.98 2.28 -0.26
C -3.02 3.80 -0.33
C -1.98 4.46 0.58
C -0.54 3.98 0.32
C 0.38 4.35 1.49
C 0.12 3.26 2.55
C -0.62 2.11 1.82
C -0.51 2.45 0.33
C 0.75 1.79 -0.23
H -0.42 -1.91 -0.81
H 1.99 -2.95 0.49
H 2.60 -2.46 -1.83
H 1.20 -3.38 -2.41
H 3.55 -4.52 -0.83
H 3.25 -4.78 -2.54
H 2.46 -6.72 -1.17
H 1.13 -5.94 -2.02
H 1.88 -5.51 0.90
H 0.48 -6.40 0.32
H -0.13 -4.08 1.03
H -0.45 -4.34 -0.68
H -1.59 -0.14 0.32
H -1.54 -0.16 -1.46
H -1.34 2.21 -1.60
H -3.27 1.94 0.74
H -3.69 1.84 -0.96
H -2.83 4.11 -1.36
H -4.02 4.17 -0.07
H -2.02 5.54 0.47
H -2.24 4.24 1.62
H -0.19 4.38 -0.63
H 0.19 5.35 1.86
H 1.42 4.31 1.16
H -0.49 3.64 3.37
H 1.05 2.91 2.99
H -1.66 2.06 2.14
H -0.18 1.13 2.04
H 1.09 2.29 -1.15
H 1.58 1.74 0.46

Rotational constants (GHz): 0.848, 0.129, 0.122

C#CCC(=O)/C=C/[C@H](O)c1ccc(C)cc1, C14H14O2

30
C14H14O2
C 3.19 3.71 -0.90
C 3.54 3.10 0.07
C 3.93 2.34 1.26
C 2.85 1.35 1.70
O 2.44 1.35 2.84
C 2.37 0.40 0.67
C 1.44 -0.50 0.97
C 0.89 -1.51 0.01
O 1.61 -1.41 -1.21
C -0.60 -1.30 -0.19
C -1.51 -2.26 0.21
C -2.88 -2.06 0.02
C -3.35 -0.89 -0.58
C -4.82 -0.65 -0.76
C -2.42 0.07 -0.98
C -1.06 -0.12 -0.78
H 2.90 4.25 -1.76
H 4.13 3.01 2.10
H 4.84 1.77 1.05
H 2.80 0.46 -0.33
H 1.03 -0.52 1.97
H 1.03 -2.50 0.45
H 1.14 -1.93 -1.87
H -1.17 -3.18 0.67
H -3.58 -2.82 0.33
H -5.37 -1.59 -0.79
H -5.22 -0.06 0.06
H -5.02 -0.11 -1.68
H -2.77 0.99 -1.44
H -0.35 0.63 -1.09

Rotational constants (GHz): 0.961, 0.231, 0.218

COCCC(=C=O)C(F)(F)F, C6H7F3O2

18
C6H7F3O2
C 1.40 0.21 2.44
O 1.12 0.40 1.07
C 0.91 -0.82 0.39
C 0.42 -0.47 -1.00
C -0.83 0.37 -0.95
C -1.07 1.31 -0.06
O -1.35 2.14 0.69
C -1.85 0.18 -2.01
F -1.34 0.38 -3.24
F -2.89 1.02 -1.87
F -2.35 -1.07 -2.02
H 1.53 1.19 2.88
H 0.58 -0.31 2.94
H 2.32 -0.37 2.57
H 0.16 -1.42 0.91
H 1.84 -1.39 0.34
H 0.20 -1.39 -1.54
H 1.21 0.04 -1.54

Rotational constants (GHz): 1.986, 0.662, 0.557